Proton affinities of ONc1ncncn1 (calculated, isolated molecules, 298.15 K, from a machine-learned potential, ±0.5 kcal/mol):

ion formed,atom,proton affinity (kcal/mol)
ONc1nc[nH+]cn1,N,216.1
ONc1ncnc[nH+]1,N,211.3
O[NH2+]c1ncncn1,N,193.0